**Computed proton affinities (gas phase, 298.15 K, ±0.02 eV)**

COc1coc(-c2ccccc2)n1:

ion formed: atom; proton affinity (eV)
COc1coc(-c2ccccc2)[nH+]1: N; 9.595
C[OH+]c1coc(-c2ccccc2)n1: O; 7.995

NC(=O)c1ccc(C(=O)O)c(Br)c1:

NC(=[OH+])c1ccc(C(=O)O)c(Br)c1: O; 8.967
NC(=O)c1ccc(C(O)=[OH+])c(Br)c1: O; 8.710

N#Cc1ccc(CCC(Br)C(F)(F)F)cc1:

[NH+]#Cc1ccc(CCC(Br)C(F)(F)F)cc1: N; 8.415

C=CC1CC(Br)OC1=O:

C=CC1CC(Br)OC1=[OH+]: O; 8.476

O=C1OC(F)CC1S:

[OH+]=C1OC(F)CC1S: O; 8.259
O=C1OC(F)CC1[SH2+]: S; 7.778

C[Si](C)(C)CC(O)C=O:

C[Si](C)(C)CC(O)C=[OH+]: O; 8.530
C[Si](C)(C)CC([OH2+])C=O: O; 8.374

N#Cc1ccc(CO[SiH2]Br)cc1:

[NH+]#Cc1ccc(CO[SiH2]Br)cc1: N; 8.498
N#Cc1ccc(C[OH+][SiH2]Br)cc1: O; 7.955

NC#CCP(CC(N)=O)c1c(NN)nc2nnsc2c1N:

NC#CCP(CC(N)=O)c1c(NN)[nH+]c2nnsc2c1N: N; 10.682
NC#CCP(CC(N)=O)c1c(N[NH3+])nc2nnsc2c1N: N; 10.215
NC#CCP(CC(N)=O)c1c([NH2+]N)nc2nnsc2c1N: N; 10.145
NC#CC[PH+](CC(N)=O)c1c(NN)nc2nnsc2c1N: P; 10.113
NC#CCP(CC(N)=O)c1c(NN)nc2[nH+]nsc2c1N: N; 9.905
NC#CCP(CC(N)=O)c1c(NN)nc2nnsc2c1[NH3+]: N; 9.675
NC#CCP(CC(N)=O)c1c(NN)nc2n[nH+]sc2c1N: N; 9.445

CC(=O)CNC(=O)C(N)CO:

CC(=O)CNC(=O)C([NH3+])CO: N; 9.730
CC(=O)CNC(=[OH+])C(N)CO: O; 9.644

NCC[SiH2]O:

[NH3+]CC[SiH2]O: N; 9.735

N#Cc1cccc(NCC(=O)O)c1:

N#Cc1cccc([NH2+]CC(=O)O)c1: N; 8.975
[NH+]#Cc1cccc(NCC(=O)O)c1: N; 8.623
N#Cc1cccc(NCC(O)=[OH+])c1: O; 8.396

N#CC1CCCC(C(F)(F)F)N1:

N#CC1CCCC(C(F)(F)F)[NH2+]1: N; 8.841
[NH+]#CC1CCCC(C(F)(F)F)N1: N; 8.081